Computed reaction enthalpies from bond strengths (gas phase, 298.15 K, bond dissociation enthalpies in kcal/mol, ±0.5 kcal/mol):

CC1CC(C2CC2)CO1 + O -> OCC1CC(C2CC2)CO1 + [H][H]
Broken: C-H in CC1CC(C2CC2)CO1 102.5, O-H in O 118.6
Formed: C-O in OCC1CC(C2CC2)CO1 96.9, H-H in [H][H] 104.1
ΔH = 221.1 - 201.0 = 20.1 kcal/mol